## Geometry (calculated, isolated molecules, Å, at the energy minimum)

31
C14H16O
H 1.30 1.56 -1.22
C -1.67 -5.01 1.28
H 1.06 -2.84 -0.82
H -4.25 -2.98 0.44
H 1.34 -0.53 -0.80
H -1.18 -0.37 0.98
H -0.99 1.98 0.84
H -3.80 -5.14 1.56
C -0.42 0.04 0.33
C 0.45 -0.92 -0.33
H 1.22 5.08 -1.87
H 2.36 5.45 0.29
O 3.54 3.76 0.15
C 0.27 -2.25 -0.37
C -2.98 -4.55 1.17
H 3.51 5.37 -1.04
H -1.47 -5.96 1.75
C 0.63 2.12 -0.57
C -3.23 -3.34 0.55
C -0.86 -3.02 0.16
C 2.80 4.79 -0.46
H 2.92 3.15 0.55
C 1.70 4.24 -1.37
H 0.03 4.02 0.06
C -0.63 -4.26 0.77
C -2.19 -2.58 0.04
C -0.31 1.38 0.25
H 2.16 3.61 -2.13
H 0.39 -4.62 0.85
H -2.39 -1.65 -0.48
C 0.70 3.46 -0.58
SMILES: OCC/C=C/C=C\C=C/c1ccccc1